Bonds broken and formed, calculated (gas phase, 298.15 K, bond dissociation enthalpies in kcal/mol, from a machine-learned potential, ±0.4 kcal/mol)

C#CCC(N)=S + O (water) → NC(=S)CO + C#C (acetylene): ΔH 15.1 kcal/mol
  broken: C-C in C#CCC(N)=S 115.8, O-H in O (water) 118.6
  formed: C-O in NC(=S)CO 86.1, C-H in C#C (acetylene) 133.2

FCSCCl + Cl (hydrogen chloride) → ClCSCCl + F (hydrogen fluoride): ΔH -4.9 kcal/mol
  broken: C-F in FCSCCl 105.6, Cl-H in Cl (hydrogen chloride) 103.0
  formed: C-Cl in ClCSCCl 77.2, F-H in F (hydrogen fluoride) 136.3